Computed heats of reaction (gas phase, 298.15 K, machine-learned potential, ±3 kJ/mol)

reaction	type	heat of reaction (kJ/mol)
NCC(F)(F)c1cnon1 + methane, C -> ethylamine, CCN + FC(F)c1cnon1	exchange of groups with methane	44.0
NCC(F)(F)c1cnon1 + nitric acid, O[N+](=O)[O-] -> NCC(F)(F)c1nonc1[N+](=O)[O-] + water, O	nitration of the aromatic ring with nitric acid	-60.4